Computed forces (±9 meV/Å), one bond to hydrogen stretched or pressed. Atoms in the order of the SMILES, hydrogens last

| molecule | bond | relaxed length (Å) | length (Å) | force on H, away from its neighbour (meV/Å) | energy above the relaxed shape (meV) |
| --- | --- | --- | --- | --- | --- |
| C=C/C=N\C=C | C2–H9 | 1.080 | 1.296 | -4219 | 557 |
| C=C/C=C(\CCl)C(=O)Cl | C1–H11 | 1.079 | 0.949 | 6755 | 385 |
| C=CC/C(=N/O)B(O)O | C2–H12 | 1.084 | 1.192 | -2770 | 167 |
| C[S@](=O)/C=N\C(=O)COc1ccccc1 | C4–H19 | 1.091 | 1.005 | 3678 | 146 |
| CC#C[C@H]1C[C@@H]1/C=C/S | C5–H15 | 1.080 | 0.950 | 6699 | 382 |
| C[Si](C)(C)c1ccc(Br)[nH]1 | C6–H20 | 1.077 | 0.990 | 4045 | 162 |
| N[C@H](CCF)c1ccc([N+](=O)[O-])cc1 | C4–H20 | 1.088 | 1.306 | -3928 | 527 |
| [SiH3][C@H]1N[C@@H]1c1ccccc1 | N3–H15 | 1.015 | 0.893 | 7774 | 413 |